**Computed geometry and vibrations (isolated molecules, Å, at the energy minimum)**

C#CCC#CCC(N)=O, C7H7NO:

Frequencies (harmonic, cm-1): 26, 38, 42, 147, 184, 294, 295, 308, 352, 393, 424, 517, 549, 601, 651, 664, 676, 814, 862, 938, 950, 955, 1107, 1164, 1232, 1246, 1319, 1345, 1375, 1460, 1473, 1621, 1771, 2184, 2324, 3053, 3071, 3091, 3114, 3463, 3596, 3736
Zero-point energy: 320 kJ/mol
Entropy at 298.15 K (vibrations below 60 cm^-1 counted as 60): 415.4 J/(mol K)
Rotational constants (GHz): 3.545, 0.750, 0.624

16
C#CCC#CCC(N)=O C7H7NO
C -1.4314 1.3974 2.7744
C -0.9600 0.3193 2.5198
C -0.3815 -0.9876 2.1936
C 0.1042 -1.0302 0.8118
C 0.4910 -1.0340 -0.3299
C 0.9264 -0.9416 -1.7184
C 0.6637 0.4025 -2.3975
N 0.0437 1.3398 -1.6485
O 1.0056 0.5785 -3.5496
H -1.8490 2.3447 3.0091
H -1.1333 -1.7630 2.3440
H 0.4380 -1.2016 2.8803
H 0.4329 -1.6970 -2.3289
H 1.9973 -1.1231 -1.8008
H -0.2136 1.1610 -0.6952
H -0.1338 2.2350 -2.0641

COC[C@@H]1CC[C@@H](C(=O)OC)C1=O, C9H14O4:

Frequencies (harmonic, cm-1): 23, 42, 58, 95, 108, 110, 156, 190, 211, 227, 244, 278, 311, 338, 381, 440, 511, 560, 599, 673, 697, 770, 818, 884, 913, 915, 964, 980, 995, 1022, 1063, 1086, 1136, 1160, 1167, 1176, 1185, 1186, 1201, 1215, 1237, 1240, 1262, 1287, 1313, 1332, 1334, 1376, 1392, 1417, 1480, 1481, 1497, 1500, 1503, 1507, 1509, 1515, 1524, 1785, 1810, 2988, 2999, 3034, 3037, 3057, 3063, 3067, 3068, 3070, 3117, 3128, 3144, 3150, 3183
Zero-point energy: 595 kJ/mol
Entropy at 298.15 K (vibrations below 60 cm^-1 counted as 60): 491.3 J/(mol K)
Rotational constants (GHz): 1.607, 0.431, 0.384

27
COC[C@@H]1CC[C@@H](C(=O)OC)C1=O C9H14O4
C 2.6625 1.2080 -2.7256
O 1.6359 1.1711 -1.7609
C 0.3951 0.8279 -2.3383
C -0.6058 0.6517 -1.2200
C -0.7661 1.8254 -0.2556
C -1.2091 1.1728 1.0594
C -0.3682 -0.0973 1.1398
C -0.9611 -1.2123 1.9539
O -2.1424 -1.4295 2.0538
O -0.0123 -1.9596 2.5266
C -0.5068 -3.1079 3.2259
C -0.2231 -0.5265 -0.3279
O 0.1154 -1.6143 -0.7124
H 2.4400 1.9390 -3.5089
H 3.5765 1.4975 -2.2159
H 2.8007 0.2268 -3.1883
H 0.4852 -0.1119 -2.8937
H 0.0709 1.6127 -3.0321
H -1.5738 0.3888 -1.6585
H -1.4785 2.5663 -0.6125
H 0.1993 2.3140 -0.1264
H -1.0682 1.8208 1.9215
H -2.2614 0.8904 1.0154
H 0.6437 0.1139 1.4915
H 0.3696 -3.6066 3.6217
H -1.0437 -3.7577 2.5402
H -1.1743 -2.8032 4.0275

O=C(NC1CCCCCC1)[C@@]12CCS[C@@]13N[C@H](F)C[C@@]3(CO)SO2, C16H25FN2O3S2:

Frequencies (harmonic, cm-1): 15, 34, 42, 55, 85, 94, 101, 129, 154, 166, 176, 180, 208, 226, 229, 254, 265, 268, 282, 293, 338, 344, 350, 355, 391, 412, 426, 433, 436, 461, 484, 494, 504, 517, 536, 554, 577, 634, 655, 688, 700, 713, 741, 764, 770, 785, 801, 826, 832, 835, 852, 864, 874, 896, 922, 940, 952, 965, 972, 982, 997, 1006, 1023, 1040, 1045, 1054, 1071, 1079, 1085, 1105, 1120, 1129, 1151, 1154, 1167, 1173, 1184, 1210, 1213, 1232, 1235, 1237, 1252, 1260, 1270, 1277, 1304, 1309, 1320, 1335, 1361, 1364, 1365, 1370, 1376, 1379, 1387, 1390, 1398, 1402, 1404, 1416, 1434, 1462, 1473, 1474, 1485, 1487, 1489, 1493, 1494, 1506, 1511, 1515, 1566, 1724, 3011, 3023, 3027, 3029, 3034, 3037, 3038, 3057, 3060, 3067, 3068, 3072, 3072, 3076, 3076, 3083, 3096, 3103, 3122, 3126, 3139, 3147, 3582, 3638, 3743
Zero-point energy: 1083 kJ/mol
Entropy at 298.15 K (vibrations below 60 cm^-1 counted as 60): 646.7 J/(mol K)
Rotational constants (GHz): 0.382, 0.156, 0.144

49
O=C(NC1CCCCCC1)[C@@]12CCS[C@@]13N[C@H](F)C[C@@]3(CO)SO2 C16H25FN2O3S2
O 0.5387 -0.6915 2.3988
C 0.7127 0.0807 1.4649
N -0.0473 1.1535 1.2208
C -1.2600 1.4425 1.9777
C -1.6512 2.8925 1.7190
C -2.2388 3.2004 0.3403
C -3.6543 2.6475 0.1596
C -3.7352 1.2099 -0.3595
C -2.6830 0.2455 0.1936
C -2.3522 0.4056 1.6774
C 1.8922 -0.1570 0.5105
C 3.1829 -0.2235 1.3148
C 4.1465 -1.1436 0.5846
S 3.1264 -2.5627 0.1266
C 1.6722 -1.4998 -0.2890
N 0.4148 -2.1341 -0.0030
C -0.0144 -2.8988 -1.1014
F 0.6777 -4.1266 -1.1901
C 0.3513 -2.0484 -2.3047
C 1.5280 -1.1802 -1.8203
C 2.7781 -1.3497 -2.6962
O 3.0879 -2.6876 -2.9986
S 1.0845 0.5730 -1.7893
O 2.0536 0.8887 -0.4608
H 0.1764 1.7087 0.4135
H -0.9949 1.3406 3.0314
H -0.7674 3.5110 1.8931
H -2.3868 3.1826 2.4724
H -1.5870 2.8329 -0.4598
H -2.2639 4.2853 0.2299
H -4.1687 2.7191 1.1216
H -4.2124 3.2882 -0.5245
H -3.6498 1.2185 -1.4485
H -4.7326 0.8247 -0.1371
H -1.7563 0.3357 -0.3782
H -3.0310 -0.7742 0.0184
H -3.2457 0.6682 2.2505
H -1.9928 -0.5450 2.0702
H 3.5811 0.7830 1.4434
H 2.9448 -0.6458 2.2887
H 4.9545 -1.4925 1.2232
H 4.5737 -0.6705 -0.2978
H 0.3245 -2.5288 0.9219
H -1.0646 -3.1659 -1.0211
H 0.6480 -2.6779 -3.1387
H -0.5017 -1.4348 -2.5922
H 2.5743 -0.8636 -3.6489
H 3.6196 -0.8254 -2.2355
H 3.3475 -3.1104 -2.1716

FC(F)(F)[C@@H]1OCC[C@@H]1NCc1ccccc1, C12H14F3NO:

Frequencies (harmonic, cm-1): 24, 28, 43, 50, 81, 115, 136, 201, 206, 231, 304, 312, 348, 378, 412, 451, 487, 506, 537, 564, 598, 604, 628, 669, 711, 728, 754, 772, 824, 841, 863, 888, 928, 930, 950, 991, 1004, 1009, 1017, 1020, 1039, 1050, 1074, 1104, 1142, 1151, 1172, 1173, 1185, 1194, 1199, 1218, 1239, 1248, 1279, 1296, 1301, 1314, 1333, 1345, 1357, 1385, 1396, 1406, 1433, 1488, 1502, 1509, 1514, 1534, 1540, 1634, 1654, 2996, 3047, 3049, 3067, 3070, 3080, 3114, 3139, 3168, 3180, 3190, 3198, 3207, 3554
Zero-point energy: 656 kJ/mol
Entropy at 298.15 K (vibrations below 60 cm^-1 counted as 60): 517.0 J/(mol K)
Rotational constants (GHz): 0.926, 0.259, 0.240

31
FC(F)(F)[C@@H]1OCC[C@@H]1NCc1ccccc1 C12H14F3NO
F 1.5176 2.5466 -1.5729
C 2.4487 1.9990 -0.7751
F 3.2260 1.2283 -1.5507
F 3.2063 2.9909 -0.3161
C 1.8042 1.2201 0.3629
O 2.8110 0.8529 1.2763
C 3.0169 -0.5726 1.2609
C 2.2489 -1.1057 0.0677
C 1.1099 -0.1004 -0.0605
N 0.4162 -0.1804 -1.3224
C -0.8416 0.5580 -1.3759
C -1.8815 -0.0725 -0.4832
C -2.1039 -1.4499 -0.5251
C -3.0620 -2.0338 0.2930
C -3.8115 -1.2482 1.1656
C -3.5970 0.1230 1.2125
C -2.6334 0.7052 0.3921
H 1.1159 1.9154 0.8473
H 2.6340 -0.9809 2.1974
H 4.0879 -0.7525 1.2087
H 1.8724 -2.1134 0.2235
H 2.8579 -1.0948 -0.8348
H 0.3767 -0.3098 0.7220
H 1.0187 0.0807 -2.0902
H -1.1843 0.5291 -2.4114
H -0.7363 1.6151 -1.1051
H -1.5079 -2.0558 -1.1938
H -3.2245 -3.1018 0.2536
H -4.5523 -1.7044 1.8066
H -4.1710 0.7391 1.8904
H -2.4621 1.7735 0.4365

COC(=O)[C@@H](O)CC(=O)COC(C)=O, C8H12O6:

Frequencies (harmonic, cm-1): 13, 42, 44, 74, 80, 96, 99, 132, 151, 165, 196, 257, 302, 317, 352, 363, 411, 455, 462, 488, 517, 599, 636, 670, 696, 804, 833, 865, 891, 966, 982, 1005, 1035, 1045, 1072, 1103, 1133, 1166, 1186, 1223, 1237, 1260, 1275, 1295, 1307, 1343, 1376, 1405, 1414, 1460, 1461, 1473, 1482, 1488, 1491, 1498, 1507, 1787, 1796, 1812, 3029, 3062, 3067, 3070, 3071, 3122, 3127, 3145, 3157, 3184, 3188, 3718
Zero-point energy: 538 kJ/mol
Entropy at 298.15 K (vibrations below 60 cm^-1 counted as 60): 528.2 J/(mol K)
Rotational constants (GHz): 1.244, 0.363, 0.326

26
COC(=O)[C@@H](O)CC(=O)COC(C)=O C8H12O6
C -1.4174 0.5144 -3.5652
O -1.2098 1.3101 -2.3888
C -1.9234 0.9303 -1.3366
O -2.7625 0.0640 -1.3405
C -1.6158 1.7546 -0.0992
O -2.3779 1.2690 0.9777
C -0.1385 1.7187 0.2749
C 0.2847 0.2927 0.5574
O 0.2112 -0.5688 -0.2853
C 0.7529 0.0083 1.9664
O 1.1850 -1.3278 2.1212
C 2.3709 -1.5963 1.5270
C 2.6780 -3.0587 1.5874
O 3.0571 -0.7466 1.0237
H -1.1546 -0.5186 -3.3562
H -2.4561 0.5717 -3.8781
H -0.7628 0.9351 -4.3185
H -1.8957 2.7880 -0.3256
H -2.9591 0.5908 0.6067
H 0.0103 2.3523 1.1485
H 0.4667 2.1014 -0.5463
H 1.5409 0.7135 2.2333
H -0.0963 0.1469 2.6348
H 2.0127 -3.5763 0.8985
H 2.4910 -3.4437 2.5863
H 3.7087 -3.2250 1.2964

CC(=O)[C@@H]1CN(Cl)CCO1, C6H10ClNO2:

Frequencies (harmonic, cm-1): 14, 118, 148, 157, 166, 267, 304, 329, 360, 396, 452, 469, 528, 579, 605, 729, 828, 889, 921, 944, 969, 999, 1063, 1091, 1104, 1140, 1158, 1200, 1223, 1252, 1294, 1302, 1311, 1370, 1374, 1394, 1402, 1414, 1467, 1475, 1490, 1499, 1507, 1776, 2983, 2999, 3000, 3022, 3056, 3114, 3125, 3128, 3144, 3174
Zero-point energy: 426 kJ/mol
Entropy at 298.15 K (vibrations below 60 cm^-1 counted as 60): 410.2 J/(mol K)
Rotational constants (GHz): 2.102, 0.703, 0.551

20
CC(=O)[C@@H]1CN(Cl)CCO1 C6H10ClNO2
C 1.2761 -1.0749 -2.3346
C 0.2273 -0.0583 -1.9947
O -0.1624 0.7787 -2.7773
C -0.3854 -0.1100 -0.6007
C -0.4869 1.2887 -0.0107
N -1.1046 1.1601 1.3092
Cl -1.2055 2.7478 2.0216
C -0.2637 0.3237 2.1654
C -0.1777 -1.0445 1.5184
O 0.3894 -0.9583 0.2223
H 1.5942 -0.9296 -3.3613
H 0.8771 -2.0789 -2.1932
H 2.1175 -0.9783 -1.6506
H -1.3988 -0.5220 -0.7039
H 0.5137 1.7342 0.0544
H -1.1134 1.9086 -0.6450
H -0.7306 0.2481 3.1453
H 0.7406 0.7492 2.2773
H 0.4695 -1.6962 2.1001
H -1.1764 -1.4883 1.4578